Computed geometry (isolated molecules, Å, at the energy minimum)

22
C7H9NO5
N 1.978 -0.586 -1.655
H 1.623 1.414 -3.383
H 0.017 -0.162 -2.181
O -1.885 -2.402 1.285
H 0.726 3.022 -0.922
H 0.284 -1.263 0.306
C 1.128 2.842 -1.907
O 2.588 -0.777 -0.623
C 0.782 0.400 -1.639
H -3.033 -3.086 3.124
O 2.215 -1.091 -2.740
C 1.222 1.612 -2.398
H -0.106 1.075 1.938
O 0.422 0.702 -0.361
C -0.568 0.130 1.683
C -0.303 -0.342 0.292
C -1.947 -1.795 2.328
O -2.642 -2.245 3.391
H -1.231 -0.545 -0.246
H -1.428 -0.088 3.592
C -1.297 -0.506 2.606
H 1.454 3.690 -2.490

Structure: C=C[C@H](OC/C=C\C(=O)O)[N+](=O)[O-]

26
C9H12O5
C 0.456 2.484 -0.712
C -1.135 0.298 1.725
H -0.490 -0.536 -0.842
H -0.542 0.518 2.617
H 1.437 2.896 -0.909
H -2.180 0.304 2.039
H 0.553 -3.916 -3.389
C -0.533 2.606 -1.592
H 1.018 0.934 0.624
C -0.164 -2.686 -0.508
H -0.776 -1.875 1.897
H 2.193 3.660 2.366
H -1.512 2.201 -1.391
H 1.315 -4.401 -1.848
O -0.116 -3.654 0.212
O 0.081 -2.733 -1.829
O 0.016 3.026 2.667
O 1.998 3.085 1.615
C 0.408 -4.036 -2.321
C 0.309 1.774 0.604
O -1.004 1.328 0.767
C 0.714 2.696 1.752
C -0.782 -1.053 1.189
H -0.370 3.119 -2.529
C -0.491 -1.308 -0.086
H -0.403 -4.731 -2.118

Structure: C=C[C@H](OC/C=C/C(=O)OC)C(=O)O

28
C10H14O4
H -1.384 -0.353 1.364
O 1.342 -1.580 0.562
C 0.711 1.693 -0.085
O -0.494 3.544 -0.811
H 2.747 -0.405 1.384
H -1.121 -2.095 1.467
C 1.068 0.800 0.839
C -0.868 -1.245 -0.493
H 1.503 -3.963 0.786
O -0.923 2.795 1.265
H -0.094 -3.489 -1.791
H -1.524 5.126 -1.514
H 1.125 1.687 -1.084
H -2.606 -1.442 0.705
O -1.430 -0.863 -1.495
H 0.605 0.855 1.818
H -2.462 4.068 -0.423
H -1.243 5.163 0.250
C 0.957 -4.205 -0.113
C 0.458 -3.248 -0.891
C -1.501 4.541 -0.602
C -0.314 2.715 0.226
C 0.569 -1.779 -0.601
H 2.546 -0.173 -0.362
H 1.023 -1.272 -1.459
C -1.539 -1.303 0.851
C 2.016 -0.326 0.582
H 0.831 -5.245 -0.374

Structure: C=C[C@H](OC/C=C/C(=O)OC)C(C)=O